**Molecules in contact (calculated, isolated molecules, best geometry found, against the relaxed molecules far apart, from a machine-learned potential, ±0.004 eV)**

pair: energy gained on contact (eV); closest contact
naphthalene, c1ccc2ccccc2c1 with naphthalene, c1ccc2ccccc2c1: 0.265; H···C 3.33 Å